## Reaction enthalpies from bond strengths, computed (isolated molecules, 298.15 K, bond dissociation enthalpies in kcal/mol, from a machine-learned potential, ±0.4 kcal/mol)

O=C(CO)CBr + Br -> O=C(Br)CBr + CO
Broken: C-C in O=C(CO)CBr 81.0, Br-H in Br 87.2
Formed: C-Br in O=C(Br)CBr 65.8, C-H in CO 96.0
ΔH = 168.2 - 161.8 = 6.4 kcal/mol

O=C(CO)CCO + ClCl -> Cl + O=C(CCO)C(O)Cl
Broken: H-C in O=C(CO)CCO 80.7, Cl-Cl in ClCl 57.8
Formed: H-Cl in Cl 103.0, C-Cl in O=C(CCO)C(O)Cl 66.7
ΔH = 138.5 - 169.7 = -31.2 kcal/mol

O=C(CO)CF + CCl -> CCF + O=C(Cl)CO
Broken: C-C in O=C(CO)CF 85.4, C-Cl in CCl 83.6
Formed: C-C in CCF 92.8, C-Cl in O=C(Cl)CO 84.8
ΔH = 169.0 - 177.6 = -8.6 kcal/mol

O=C(CO)C[SiH3] + N -> NCO + O=CC[SiH3]
Broken: C-C in O=C(CO)C[SiH3] 82.5, N-H in N 107.2
Formed: C-N in NCO 88.1, C-H in O=CC[SiH3] 88.8
ΔH = 189.7 - 176.9 = 12.8 kcal/mol